Bond lengths and angles of CS(=O)(=O)c1ccc(S(C)(=O)=O)s1 (computed, isolated molecules, atoms numbered as in the SMILES, hydrogens last):

bond,length (Å)
C1-S2,1.764
S2=O3,1.430
S2=O4,1.430
S2-C5,1.754
C5:C6,1.372
C6:C7,1.415
C7:C8,1.372
C8-S9,1.754
S9-C10,1.764
S9=O11,1.431
S9=O12,1.430
C8:S13,1.711
S13:C5,1.711

angle,value (degrees)
C1-S2-O3,108.0
C1-S2-O4,108.2
C1-S2-C5,103.5
O3-S2-O4,121.5
O3-S2-C5,107.3
O4-S2-C5,106.9
S2-C5-C6,125.7
S2-C5-S13,121.0
C6-C5-S13,113.3
C5-C6-C7,111.6
C6-C7-C8,111.6
C7-C8-S9,126.0
C7-C8-S13,113.3
S9-C8-S13,120.7